**Geometry (computed, gas phase, Å, at the energy minimum)**

32
C13H15NO3
H 2.31 -1.02 -1.97
H 2.32 1.28 -1.48
C 0.51 2.94 -0.54
C 1.57 0.71 -0.93
N 0.89 -1.67 0.47
C -1.88 3.28 -0.53
H 1.65 -0.80 2.18
C 2.14 0.40 0.46
H -2.73 3.94 -0.42
O 0.23 -2.66 1.20
C 1.19 -0.47 1.25
H 1.51 3.34 -0.44
H -3.06 1.53 -0.91
H -2.78 -3.54 2.08
C 0.66 -1.71 -0.88
H -1.18 -4.06 2.70
O -1.70 -1.55 0.82
C -2.06 1.94 -0.81
H 2.31 1.32 1.01
C -1.75 -3.74 1.82
H 0.76 -0.47 -2.58
C 0.33 1.58 -0.83
H 3.10 -0.11 0.35
H 0.26 0.06 1.48
C 1.34 -0.61 -1.67
C -1.14 -2.52 1.22
C -0.96 1.09 -0.96
H -1.70 -4.54 1.08
O 0.03 -2.60 -1.41
H -1.14 0.05 -1.17
H -0.43 4.84 -0.19
C -0.59 3.79 -0.40
SMILES: CC(=O)ON1CC[C@H](c2ccccc2)CC1=O

26
C11H10N2O2S
C -1.18 -2.07 -3.49
C 0.49 1.54 1.01
C 1.17 0.60 1.77
C 0.68 0.72 4.49
H -2.37 -1.38 -5.14
H -1.38 1.55 -2.17
O 3.00 0.11 3.52
C -1.88 -1.11 -4.21
H -0.02 -2.47 -1.73
C -1.96 0.20 -3.74
C -1.33 0.54 -2.55
H 0.42 2.57 1.33
C 1.26 -0.69 1.25
C -0.63 -0.42 -1.82
N 0.69 -1.02 0.10
H 0.42 -0.33 4.46
H 1.12 0.98 5.45
H -0.18 1.35 4.28
C -0.56 -1.73 -2.30
O 2.17 2.45 3.26
S 1.94 1.04 3.29
N -0.09 1.22 -0.15
H 1.82 -1.45 1.78
H -1.13 -3.09 -3.85
C 0.02 -0.05 -0.55
H -2.50 0.94 -4.30
SMILES: CS(=O)(=O)c1cnc(-c2ccccc2)nc1